Relaxed molecules, calculated positions (Å). Atoms in no particular order

29
C12H15NS
H -2.761 0.726 -1.524
H -2.415 2.313 -0.862
C 4.391 -2.447 -1.528
S -0.257 0.467 -0.395
C -1.978 1.091 2.889
H 0.124 -0.357 1.818
C -1.733 1.527 1.653
C 3.588 -2.242 -0.418
C 2.629 -1.223 -0.432
C -1.875 0.688 0.429
H -2.308 0.077 3.071
C 2.567 -0.444 -1.591
H -4.873 1.871 -0.872
H -4.299 2.029 0.789
H 3.697 -2.873 0.453
N 4.325 -1.713 -2.643
H 5.128 -3.240 -1.525
H -4.633 0.435 0.119
H 2.137 -1.521 1.644
H -1.861 1.738 3.746
H -1.400 2.546 1.489
C 0.612 -0.383 0.851
H 1.887 0.390 -1.676
C 3.423 -0.729 -2.648
C -2.800 1.321 -0.610
H 3.382 -0.128 -3.548
C -4.235 1.423 -0.113
C 1.782 -1.037 0.743
H -2.247 -0.305 0.693

SMILES: C=C[C@@H](CC)S/C=C\c1ccncc1

---

28
C12H15N
C -0.796 -2.834 -2.069
C 1.294 2.082 1.695
C 0.175 -1.787 -2.636
H -0.265 4.727 2.796
H -1.094 -3.447 0.018
H -1.806 -2.424 -2.034
H 0.468 -3.898 -0.659
H -0.839 -3.734 -2.679
H 1.040 -2.278 -3.086
C -0.177 0.642 0.406
C -1.043 2.591 1.572
N 0.421 3.999 2.908
H 1.022 -1.818 0.643
H -0.288 -1.166 -3.403
C -1.236 1.476 0.766
C 0.636 -0.998 -1.428
H -1.455 -0.646 -0.766
C 1.091 0.970 0.889
H 1.945 0.354 0.636
C 0.227 2.911 2.046
H 1.351 4.381 2.871
H -1.887 3.215 1.839
C -0.294 -3.116 -0.644
H -2.232 1.248 0.408
C 0.347 -1.817 -0.201
C -0.423 -0.542 -0.454
H 2.287 2.309 2.059
H 1.529 -0.394 -1.499

SMILES: Nc1ccc([C@H]2[C@@H]3CCC[C@@H]32)cc1